# Computed conformers of N#CC[C@H]1CC[C@H](CF)CC1 (gas phase, atoms numbered as in the SMILES, hydrogens last, from a machine-learned potential, ±0.1 kcal/mol)

| conformer | shape | energy above the lowest (kcal/mol) |
| --- | --- | --- |
| 1 | C2-C3-C4-C5 176°; C6-C7-C8-F9 60°; C3 on C4 equatorial; C8 on C7 equatorial | 0.00 |
| 2 | C2-C3-C4-C5 -62°; C6-C7-C8-F9 -62°; C3 on C4 equatorial; C8 on C7 equatorial | 0.03 |
| 3 | C2-C3-C4-C5 171°; C6-C7-C8-F9 172° | 6.09 |
| 4 | C2-C3-C4-C5 56°; C6-C7-C8-F9 173° | 6.11 |
| 5 | C2-C3-C4-C5 -67°; C6-C7-C8-F9 -66° | 6.13 |